**Geometry, calculated (gas phase, Å, at the energy minimum)**

**CC(=O)O[C@H]1CC[C@@H]1c1ccc(Cl)cc1, C12H13ClO2**

28
CC(=O)O[C@H]1CC[C@@H]1c1ccc(Cl)cc1 C12H13ClO2
C -2.0279 -3.6907 -0.6895
C -1.4412 -2.4744 -1.3393
O -1.1012 -2.3880 -2.4909
O -1.3318 -1.4591 -0.4587
C -0.7663 -0.2650 -0.9909
C -1.6464 0.6611 -1.8353
C -0.9728 1.8401 -1.0952
C -0.6006 0.8526 0.0448
C 0.6865 0.9913 0.7928
C 1.9031 1.1037 0.1165
C 3.1014 1.2262 0.8061
C 3.0844 1.2389 2.1951
Cl 4.5743 1.3953 3.0635
C 1.8926 1.1278 2.8950
C 0.7028 1.0044 2.1863
H -2.9878 -3.4430 -0.2420
H -1.3690 -4.0290 0.1076
H -2.1479 -4.4725 -1.4304
H 0.1683 -0.5015 -1.4983
H -1.5555 0.5924 -2.9145
H -2.6900 0.5583 -1.5410
H -1.5876 2.6933 -0.8239
H -0.0843 2.1892 -1.6188
H -1.4362 0.7889 0.7435
H 1.9231 1.0953 -0.9657
H 4.0402 1.3116 0.2792
H 1.8990 1.1376 3.9747
H -0.2290 0.9150 2.7291

Rotational constants (GHz): 1.094, 0.224, 0.208

**O=C(O)/C=N/C(=O)CCCO, C6H9NO4**

20
O=C(O)/C=N/C(=O)CCCO C6H9NO4
O -3.9412 -1.0574 1.3419
C -3.0602 -0.2881 1.6050
O -3.2323 0.7964 2.3641
C -1.6605 -0.4789 1.0917
N -0.7843 0.3885 1.3891
C 0.5494 0.2189 0.9453
O 1.3018 -0.5352 1.5091
C 0.9502 1.1417 -0.1803
C 1.9261 0.4627 -1.1320
C 1.2281 -0.5812 -1.9875
O 0.4654 -1.4968 -1.2099
H -2.3732 1.2428 2.4238
H -1.4766 -1.3541 0.4734
H 0.0588 1.4863 -0.7048
H 1.4096 2.0157 0.2858
H 2.7276 0.0037 -0.5517
H 2.3827 1.2045 -1.7883
H 0.5083 -0.1028 -2.6505
H 1.9537 -1.1117 -2.6076
H 1.0667 -1.9551 -0.6165

Rotational constants (GHz): 2.105, 0.562, 0.506

**O=C(O)/C=N\C(=O)CCCO, C6H9NO4**

20
O=C(O)/C=N\C(=O)CCCO C6H9NO4
O -0.6616 1.1343 -1.2299
C -0.6817 0.5219 -2.2655
O -1.0991 1.0255 -3.4300
C -0.2668 -0.9148 -2.4182
N 0.3998 -1.5460 -1.5505
C 0.9062 -0.9396 -0.3709
O 1.9783 -0.3907 -0.3905
C 0.0807 -1.2123 0.8581
C 0.5559 -0.4393 2.0784
C 0.3728 1.0651 1.9435
O -0.9859 1.4172 1.7224
H -1.3514 1.9453 -3.2742
H -0.5764 -1.4135 -3.3303
H -0.9627 -0.9832 0.6345
H 0.1264 -2.2895 1.0338
H 1.6102 -0.6509 2.2611
H -0.0104 -0.7847 2.9438
H 0.6783 1.5483 2.8707
H 1.0030 1.4489 1.1407
H -1.1156 1.4583 0.7728

Rotational constants (GHz): 1.670, 0.808, 0.623

**CCOc1nc(OC)ncc1Br, C7H9BrN2O2**

21
CCOc1nc(OC)ncc1Br C7H9BrN2O2
C 1.5116 -0.9517 3.4473
C 1.2465 -0.7640 1.9767
O -0.0184 -0.0830 1.8711
C -0.4444 0.2020 0.6482
N 0.2782 -0.1328 -0.4006
C -0.2255 0.1933 -1.5976
O 0.5581 -0.1734 -2.6119
C 0.0846 0.1395 -3.9215
N -1.3654 0.8109 -1.8506
C -2.0891 1.1433 -0.7673
C -1.6798 0.8659 0.5122
Br -2.7098 1.3445 2.0025
H 0.7211 -1.5388 3.9092
H 2.4569 -1.4744 3.5828
H 1.5711 0.0093 3.9535
H 2.0112 -0.1601 1.4916
H 1.1790 -1.7108 1.4439
H -0.0343 1.2135 -4.0404
H 0.8464 -0.2381 -4.5940
H -0.8696 -0.3455 -4.1111
H -3.0280 1.6503 -0.9443

Rotational constants (GHz): 0.838, 0.468, 0.302